Isomers of C8H8 (computed, isolated molecules, 298.15 K, machine-learned potential, ±0.8 kJ/mol)

isomer: enthalpy above the lowest of these (kJ/mol)
C#CC/C=C\CC#C: 11.9
C#CC/C=C/CC#C: 0.0